One bond to hydrogen stretched or pressed: calculated positions (Å) and forces (meV/Å, ±9); atoms in the order of the SMILES, hydrogens last

molecule,bond,relaxed length (Å),length (Å),"force on H, away from its neighbour (meV/Å)",energy above the relaxed shape (meV)
N[C@@H](O)CC(=O)COc1ccccc1,C2–H17,1.093,0.961,6272,362
OB(O)C[C@@H](O)[C@H](O)[SiH3],Si9–H20,1.471,1.294,4984,386
CO/N=C\C=C\c1cccs1,C1–H13,1.089,1.001,3736,150
CN(C)CSC(=O)Cc1ccc([N+](=O)[O-])cc1,C1–H20,1.087,0.957,6417,368
CCC(=O)CCC(=O)CC(=O)O,C1–H14,1.088,1.414,-4562,1006
N#C/C=C/c1ccccc1,C8–H15,1.080,1.404,-4785,1042

N[C@@H](O)CC(=O)COc1ccccc1

atom,x (Å),y (Å),z (Å),Fx (meV/Å),Fy (meV/Å),Fz (meV/Å)
N1,1.013,-0.961,-3.367,144,-40,31
C2,-0.047,-1.401,-2.512,4771,-3400,1040
O3,-0.389,-2.751,-2.805,8,-176,-35
C4,0.384,-1.258,-1.063,116,-72,56
C5,-0.682,-1.675,-0.088,30,23,-11
O6,-1.759,-2.120,-0.428,-20,0,-2
C7,-0.355,-1.591,1.396,-18,2,16
O8,0.645,-0.651,1.717,-22,4,-9
C9,0.293,0.670,1.658,25,-38,3
C10,-0.966,1.131,1.290,-23,-23,-6
C11,-1.206,2.505,1.263,1,28,-3
C12,-0.209,3.409,1.593,41,-4,18
C13,1.051,2.932,1.956,-20,5,-12
C14,1.305,1.571,1.987,-3,26,6
H15,0.717,-1.021,-4.331,-7,-9,-16
H16,1.808,-1.581,-3.264,-12,28,-24
H17,-0.810,-0.839,-2.672,-5001,3631,-1069
H18,-1.162,-2.958,-2.269,-17,-6,3
H19,0.673,-0.226,-0.855,-2,11,9
H20,1.272,-1.870,-0.874,-4,18,13
H21,0.047,-2.561,1.688,7,-5,-1
H22,-1.278,-1.422,1.953,17,-2,-6
H23,-1.763,0.452,1.024,1,1,1
H24,-2.186,2.860,0.976,-11,0,-2
H25,-0.405,4.470,1.570,-3,-2,-6
H26,1.839,3.625,2.213,-4,4,0
H27,2.274,1.184,2.265,7,-6,5

OB(O)C[C@@H](O)[C@H](O)[SiH3]

atom,x (Å),y (Å),z (Å),Fx (meV/Å),Fy (meV/Å),Fz (meV/Å)
O1,0.493,-2.975,2.214,-4,14,-6
B2,-0.132,-2.196,1.285,17,-6,13
O3,-1.127,-2.732,0.533,-16,6,-21
C4,0.329,-0.688,1.138,-17,3,24
C5,0.133,-0.109,-0.260,25,-8,2
O6,-1.224,-0.271,-0.694,-34,26,-12
C7,0.509,1.363,-0.371,112,-12,-6
O8,-0.353,2.156,0.460,-20,9,8
Si9,0.311,2.058,-2.122,4674,-620,1024
H10,0.117,-3.858,2.237,-3,0,-2
H11,-1.485,-2.063,-0.066,5,-14,12
H12,-0.252,-0.096,1.856,11,-12,-9
H13,1.376,-0.593,1.434,2,2,1
H14,0.733,-0.675,-0.977,1,10,3
H15,-1.725,0.436,-0.270,8,-15,7
H16,1.554,1.479,-0.059,-27,-16,12
H17,-0.081,2.048,1.375,-6,4,-4
H18,1.014,3.353,-2.199,51,3,8
H19,0.923,1.112,-3.076,50,-17,-1
H20,-0.942,2.228,-2.397,-4829,645,-1053

CO/N=C\C=C\c1cccs1

atom,x (Å),y (Å),z (Å),Fx (meV/Å),Fy (meV/Å),Fz (meV/Å)
C1,2.155,2.849,2.783,-3496,519,78
O2,1.524,1.905,1.931,-74,-49,-41
N3,1.847,0.630,2.388,-10,2,-34
C4,1.291,-0.284,1.673,23,16,25
C5,0.423,-0.097,0.532,-8,6,0
C6,-0.092,-1.152,-0.127,5,-2,5
C7,-0.975,-1.092,-1.269,-17,-14,-26
C8,-1.509,-2.165,-1.944,31,-34,44
C9,-2.347,-1.785,-3.022,-32,-20,-45
C10,-2.439,-0.428,-3.151,12,-7,3
S11,-1.510,0.390,-1.969,-4,18,4
H12,1.898,3.825,2.381,-58,-7,23
H13,3.148,2.723,2.773,3703,-495,-64
H14,1.784,2.754,3.802,-83,24,11
H15,1.523,-1.290,1.997,-1,-11,1
H16,0.198,0.917,0.230,4,-4,1
H17,0.157,-2.155,0.207,2,2,4
H18,-1.300,-3.188,-1.666,-8,32,-9
H19,-2.857,-2.481,-3.670,12,22,17
H20,-3.001,0.134,-3.878,-1,3,1

CN(C)CSC(=O)Cc1ccc([N+](=O)[O-])cc1

atom,x (Å),y (Å),z (Å),Fx (meV/Å),Fy (meV/Å),Fz (meV/Å)
C1,-1.886,-1.498,0.733,12,6102,251
N2,-2.177,-1.097,2.099,-34,129,32
C3,-1.200,-1.622,3.034,-15,32,-20
C4,-2.406,0.299,2.248,17,-13,39
S5,-0.955,1.409,1.884,-11,0,-3
C6,-1.299,1.806,0.192,28,3,32
O7,-2.311,1.506,-0.391,-22,-4,-21
C8,-0.144,2.519,-0.491,1,24,-5
C9,0.784,1.481,-1.071,-36,-18,-26
C10,0.374,0.717,-2.167,2,25,23
C11,1.194,-0.276,-2.681,6,-21,-19
C12,2.426,-0.493,-2.082,22,14,27
N13,3.300,-1.544,-2.617,-37,32,-1
O14,2.887,-2.192,-3.568,2,-22,-21
O15,4.384,-1.708,-2.079,22,-9,11
C16,2.861,0.246,-0.995,29,-29,-7
C17,2.026,1.234,-0.491,23,23,33
H18,-2.650,-1.105,0.067,24,81,12
H19,-0.906,-1.133,0.393,-8,114,-7
H20,-1.885,-2.454,0.684,-1,-6410,-306
H21,-0.188,-1.242,2.837,11,0,-2
H22,-1.181,-2.706,2.958,6,-28,9
H23,-1.483,-1.350,4.050,-1,-9,-1
H24,-2.672,0.528,3.277,0,5,0
H25,-3.183,0.639,1.568,-5,-3,-7
H26,-0.568,3.143,-1.277,10,-9,12
H27,0.388,3.145,0.224,-13,-11,-12
H28,-0.596,0.897,-2.609,-4,3,0
H29,0.897,-0.877,-3.526,1,5,7
H30,3.828,0.042,-0.561,-23,4,-10
H31,2.342,1.816,0.365,-5,-13,-17

CCC(=O)CCC(=O)CC(=O)O

atom,x (Å),y (Å),z (Å),Fx (meV/Å),Fy (meV/Å),Fz (meV/Å)
C1,3.352,-1.377,-0.543,588,3476,999
C2,2.088,-1.883,0.127,98,316,88
C3,0.861,-1.085,-0.233,-22,59,-39
O4,0.910,-0.108,-0.950,-32,-36,13
C5,-0.458,-1.545,0.355,17,-21,17
C6,-1.585,-0.630,-0.080,-5,-6,-42
C7,-1.372,0.776,0.421,-1,16,26
O8,-0.845,0.978,1.501,-2,1,-8
C9,-1.838,1.892,-0.476,-5,-8,-19
C10,-2.028,3.283,0.114,-2,-14,11
O11,-2.677,4.109,-0.463,-10,13,-13
O12,-1.417,3.539,1.271,13,-21,11
H13,3.259,-1.418,-1.626,37,301,47
H14,3.598,-0.030,-0.190,-777,-4346,-1150
H15,4.210,-1.976,-0.245,56,258,97
H16,2.178,-1.856,1.217,-2,-10,-7
H17,1.893,-2.930,-0.122,54,-9,-59
H18,-0.363,-1.556,1.441,-1,2,1
H19,-0.643,-2.575,0.044,-4,10,1
H20,-1.678,-0.614,-1.165,-3,-4,15
H21,-2.540,-0.972,0.326,-3,-2,6
H22,-1.075,1.970,-1.258,2,1,-3
H23,-2.759,1.613,-0.986,9,5,14
H24,-1.017,2.709,1.599,-6,20,-6

N#C/C=C/c1ccccc1

atom,x (Å),y (Å),z (Å),Fx (meV/Å),Fy (meV/Å),Fz (meV/Å)
N1,0.512,-4.572,-1.938,-3,-4,-4
C2,0.597,-3.562,-1.377,-1,0,5
C3,0.724,-2.326,-0.676,-4,13,-3
C4,-0.196,-1.355,-0.800,-12,-22,-14
C5,-0.170,-0.053,-0.137,-21,3,-16
C6,0.873,0.354,0.702,-71,-9,-56
C7,0.846,1.602,1.303,79,340,212
C8,-0.223,2.468,1.079,-68,3683,1783
C9,-1.265,2.076,0.249,-97,355,112
C10,-1.235,0.825,-0.356,85,-62,31
H11,1.596,-2.221,-0.048,10,0,6
H12,-1.046,-1.541,-1.447,9,4,6
H13,1.713,-0.301,0.885,7,14,15
H14,1.659,1.905,1.946,1,-21,-5
H15,-0.246,3.732,1.690,80,-4309,-2080
H16,-2.097,2.740,0.070,0,-11,-8
H17,-2.047,0.519,-1.004,7,26,16